**Calculated vibrations (isolated molecules, harmonic)**

CN[C@H]1OCO[C@H]1S(=O)(=O)Nc1nnsn1, C5H9N5O4S2

Harmonic vibrations (cm^-1): 28, 47, 55, 63, 111, 127, 155, 185, 189, 224, 261, 269, 291, 326, 344, 358, 437, 467, 539, 543, 549, 596, 633, 705, 728, 742, 749, 776, 827, 843, 887, 909, 932, 963, 974, 1053, 1061, 1081, 1117, 1160, 1167, 1176, 1196, 1207, 1238, 1254, 1300, 1308, 1326, 1341, 1387, 1420, 1426, 1464, 1472, 1500, 1523, 1549, 1552, 1566, 3019, 3021, 3094, 3106, 3116, 3138, 3157, 3554, 3612
Zero-point energy: 469.5 kJ/mol
Entropy at 298.15 K (vibrations below 60 cm^-1 counted as 60): 519.4 J/(mol K)
Rotational constants (GHz): 0.983, 0.254, 0.244

CN[C@H]1OCO[C@@H]1S(=O)(=O)Nc1nnsn1, C5H9N5O4S2

Harmonic vibrations (cm^-1): 16, 34, 46, 61, 98, 112, 156, 178, 189, 220, 238, 260, 278, 321, 337, 357, 394, 432, 508, 543, 565, 609, 633, 672, 720, 734, 750, 776, 823, 859, 888, 922, 936, 972, 1019, 1042, 1062, 1096, 1130, 1166, 1168, 1176, 1199, 1214, 1217, 1260, 1294, 1298, 1322, 1339, 1408, 1422, 1427, 1465, 1471, 1502, 1516, 1538, 1552, 1567, 3025, 3042, 3056, 3101, 3114, 3138, 3155, 3531, 3624
Zero-point energy: 468.3 kJ/mol
Entropy at 298.15 K (vibrations below 60 cm^-1 counted as 60): 525.5 J/(mol K)
Rotational constants (GHz): 0.833, 0.258, 0.240